# Computed interaction energies (gas phase, molecules kept rigid in the shapes that they have in contact, zero with the same shapes far apart, from a machine-learned potential, ±0.1 kcal/mol)

## dimethylamine, CNC and ethylene glycol, OCCO, N···H

distance (Å)	interaction energy (kcal/mol)
1.46	-3.6
1.66	-9.2
1.86	-10.4
2.06	-9.7
2.26	-8.3
2.56	-6.1
2.86	-4.3
3.36	-2.2
3.86	-1.1
4.86	-0.3
5.86	0.0
7.86	0.0

## ClN1CCCO1 and chloroform, ClC(Cl)Cl, O···Cl

distance (Å)	interaction energy (kcal/mol)
3.08	-3.6
3.28	-5.3
3.48	-5.7
3.68	-5.4
3.88	-4.9
4.18	-3.9
4.48	-3.0
4.98	-1.8
5.48	-1.1
6.48	-0.4
7.48	-0.2
9.48	0.0

## CC(C)CS and ethanol, CCO, S···H

distance (Å)	interaction energy (kcal/mol)
2.04	-2.2
2.24	-4.4
2.44	-4.9
2.64	-4.6
2.84	-4.1
3.14	-3.1
3.44	-2.3
3.94	-1.4
4.44	-0.9
5.44	-0.4
6.44	-0.2
8.44	-0.1